A relaxed molecule: calculated positions (Å); atoms in the order of the SMILES, hydrogens last

**C=C(C)/C(=C\B(O)O)C1CC1**

24
C=C(C)/C(=C\B(O)O)C1CC1
C -1.873 1.570 0.095
C -1.291 0.376 -0.061
C -2.082 -0.895 -0.182
C 0.188 0.251 -0.201
C 1.050 0.476 0.808
B 0.739 0.785 2.306
O -0.492 1.025 2.843
O 1.813 0.794 3.151
C 0.598 -0.201 -1.559
C 2.017 -0.526 -1.917
C 1.026 -1.640 -1.769
H -2.950 1.662 0.152
H -1.284 2.475 0.149
H -1.880 -1.381 -1.138
H -3.149 -0.701 -0.106
H -1.792 -1.598 0.600
H 2.105 0.371 0.575
H -1.175 1.049 2.167
H 1.542 0.985 4.052
H -0.003 0.213 -2.360
H 2.774 -0.426 -1.156
H 2.339 -0.264 -2.913
H 1.099 -2.249 -0.881
H 0.681 -2.149 -2.657

Bonds of each atom but hydrogen, with their lengths:
C1: C2 1.337, H12 1.082, H13 1.081
C2: C1 1.337, C3 1.502, C4 1.491
C3: C2 1.502, H14 1.091, H15 1.087, H16 1.091
C4: C2 1.491, C5 1.346, C9 1.489
C5: C4 1.346, B6 1.561, H17 1.086
B6: C5 1.561, O7 1.364, O8 1.367
O7: B6 1.364, H18 0.961
O8: B6 1.367, H19 0.960
C9: C4 1.489, C10 1.499, C11 1.516, H20 1.084
C10: C9 1.499, C11 1.498, H21 1.078, H22 1.079
C11: C9 1.516, C10 1.498, H23 1.079, H24 1.080

Double bonds: C1=C2, C4=C5

C4=C5 Z: C2 and B6 on the same side